Conformers, calculated (gas phase, atoms numbered as in the SMILES, hydrogens last, ±0.4 kJ/mol)

C=CCOC(=O)/C=C/C#CC:

conformer	shape	energy above the lowest (kJ/mol)
1	C1-C2-C3-O4 -118°; C2-C3-O4-C5 -80°; C3-O4-C5-O6 0°; O4-C5-C7-C8 179°	0.00
2	C1-C2-C3-O4 125°; C2-C3-O4-C5 177°; C3-O4-C5-O6 0°; O4-C5-C7-C8 -180°	0.61
3	C1-C2-C3-O4 0°; C2-C3-O4-C5 -180°; C3-O4-C5-O6 0°; O4-C5-C7-C8 180°	0.70
4	C1-C2-C3-O4 1°; C2-C3-O4-C5 -90°; C3-O4-C5-O6 -2°; O4-C5-C7-C8 -179°	1.59
5	C1-C2-C3-O4 -124°; C2-C3-O4-C5 -178°; C3-O4-C5-O6 0°; O4-C5-C7-C8 0°	3.05

C=CCOC(=O)/C=C\C#CC:

conformer	shape	energy above the lowest (kJ/mol)
1	C1-C2-C3-O4 -117°; C2-C3-O4-C5 -80°; C3-O4-C5-O6 0°; O4-C5-C7-C8 179°	0.00
2	C1-C2-C3-O4 -4°; C2-C3-O4-C5 173°; C3-O4-C5-O6 -1°; O4-C5-C7-C8 -12°	0.03
3	C1-C2-C3-O4 -124°; C2-C3-O4-C5 -177°; C3-O4-C5-O6 0°; O4-C5-C7-C8 180°	0.67
4	C1-C2-C3-O4 -1°; C2-C3-O4-C5 180°; C3-O4-C5-O6 0°; O4-C5-C7-C8 -180°	0.92

C=CCOC(=O)/C=C\C1CC1:

conformer	shape	energy above the lowest (kJ/mol)
1	C1-C2-C3-O4 -116°; C2-C3-O4-C5 -81°; C3-O4-C5-O6 0°; O4-C5-C7-C8 178°; C7-C8-C9-C10 146°	0.00
2	C1-C2-C3-O4 -126°; C2-C3-O4-C5 -175°; C3-O4-C5-O6 -1°; O4-C5-C7-C8 -180°; C7-C8-C9-C10 -146°	0.51
3	C1-C2-C3-O4 2°; C2-C3-O4-C5 -176°; C3-O4-C5-O6 1°; O4-C5-C7-C8 -178°; C7-C8-C9-C10 -147°	0.63
4	C1-C2-C3-O4 -127°; C2-C3-O4-C5 180°; C3-O4-C5-O6 -1°; O4-C5-C7-C8 177°; C7-C8-C9-C10 148°	0.64

C=CCOC(=O)/C=C\CCl:

conformer	shape	energy above the lowest (kJ/mol)
1	C1-C2-C3-O4 -126°; C2-C3-O4-C5 -177°; C3-O4-C5-O6 0°; O4-C5-C7-C8 170°; C7-C8-C9-Cl10 -136°	0.00
2	C1-C2-C3-O4 -123°; C2-C3-O4-C5 -177°; C3-O4-C5-O6 0°; O4-C5-C7-C8 -171°; C7-C8-C9-Cl10 139°	0.00
3	C1-C2-C3-O4 -125°; C2-C3-O4-C5 -180°; C3-O4-C5-O6 -1°; O4-C5-C7-C8 -173°; C7-C8-C9-Cl10 159°	0.37
4	C1-C2-C3-O4 -1°; C2-C3-O4-C5 179°; C3-O4-C5-O6 0°; O4-C5-C7-C8 169°; C7-C8-C9-Cl10 -140°	0.38

C=CCOC(=O)/C=C\CN:

conformer	shape	energy above the lowest (kJ/mol)
1	C1-C2-C3-O4 -124°; C2-C3-O4-C5 -177°; C3-O4-C5-O6 -1°; O4-C5-C7-C8 -166°; C7-C8-C9-N10 -79°	0.00
2	C1-C2-C3-O4 0°; C2-C3-O4-C5 -178°; C3-O4-C5-O6 0°; O4-C5-C7-C8 -166°; C7-C8-C9-N10 -79°	0.21
3	C1-C2-C3-O4 -118°; C2-C3-O4-C5 -80°; C3-O4-C5-O6 0°; O4-C5-C7-C8 172°; C7-C8-C9-N10 -163°	0.26
4	C1-C2-C3-O4 126°; C2-C3-O4-C5 178°; C3-O4-C5-O6 1°; O4-C5-C7-C8 -172°; C7-C8-C9-N10 162°	0.69
5	C1-C2-C3-O4 0°; C2-C3-O4-C5 178°; C3-O4-C5-O6 0°; O4-C5-C7-C8 -176°; C7-C8-C9-N10 169°	0.77

C=CCOC(=O)/C=C/CO:

conformer	shape	energy above the lowest (kJ/mol)
1	C1-C2-C3-O4 -117°; C2-C3-O4-C5 -80°; C3-O4-C5-O6 1°; O4-C5-C7-C8 179°; C7-C8-C9-O10 -3°	0.00
2	C1-C2-C3-O4 -117°; C2-C3-O4-C5 -80°; C3-O4-C5-O6 0°; O4-C5-C7-C8 180°; C7-C8-C9-O10 3°	0.10
3	C1-C2-C3-O4 0°; C2-C3-O4-C5 -178°; C3-O4-C5-O6 0°; O4-C5-C7-C8 179°; C7-C8-C9-O10 -4°	0.74
4	C1-C2-C3-O4 -126°; C2-C3-O4-C5 -177°; C3-O4-C5-O6 -1°; O4-C5-C7-C8 180°; C7-C8-C9-O10 0°	1.47
5	C1-C2-C3-O4 -124°; C2-C3-O4-C5 -179°; C3-O4-C5-O6 0°; O4-C5-C7-C8 -1°; C7-C8-C9-O10 -4°	3.28